Calculated conformers (isolated molecules, atoms numbered as in the SMILES, hydrogens last, machine-learned potential, ±0.1 kcal/mol):

**CC(C)[C@@H]1CCC[C@@H]2SCCC[C@]21Cl**

| conformer | shape | ΔE (kcal/mol) |
| --- | --- | --- |
| 1 | C1-C2-C4-C5 59°; C2 on C4 equatorial; S9 on C8 equatorial; C12 on C13 equatorial; Cl14 on C13 axial; C7 on C8 equatorial; Cl14 on C13 axial; C4 on C13 equatorial | 0.00 |
| 2 | C1-C2-C4-C5 -151°; C2 on C4 equatorial; S9 on C8 equatorial; C12 on C13 equatorial; Cl14 on C13 axial; C7 on C8 equatorial; Cl14 on C13 axial; C4 on C13 equatorial | 2.52 |
| 3 | C1-C2-C4-C5 -78°; C2 on C4 equatorial; S9 on C8 equatorial; C12 on C13 equatorial; Cl14 on C13 axial; C7 on C8 equatorial; Cl14 on C13 axial; C4 on C13 equatorial | 3.19 |
| 4 | C1-C2-C4-C5 40° | 5.66 |
| 5 | C1-C2-C4-C5 178° | 7.03 |

**CC(C)[C@@H]1CCC[C@H]2SCCC[C@]21Cl**

| conformer | shape | ΔE (kcal/mol) |
| --- | --- | --- |
| 1 | C1-C2-C4-C5 -87° | 0.00 |
| 2 | C1-C2-C4-C5 70° | 3.54 |
| 3 | C1-C2-C4-C5 -59° | 3.59 |
| 4 | C1-C2-C4-C5 35° | 3.64 |

**OCc1cnccc1C(F)(F)F**

| conformer | shape | ΔE (kcal/mol) |
| --- | --- | --- |
| 1 | H13-O1-C2-C3 -70°; O1-C2-C3-C4 -88°; C7-C8-C9-F10 129° | 0.00 |
| 2 | H13-O1-C2-C3 179°; O1-C2-C3-C4 -15°; C7-C8-C9-F10 111° | 0.72 |
| 3 | H13-O1-C2-C3 59°; O1-C2-C3-C4 -121°; C7-C8-C9-F10 96° | 1.57 |
| 4 | H13-O1-C2-C3 -165°; O1-C2-C3-C4 -118°; C7-C8-C9-F10 -144° | 2.03 |